Heats of reaction, computed (gas phase, 298.15 K, from a machine-learned potential, ±0.02 eV)

reaction	type	ΔH (eV)	Gibbs energy of reaction (eV)	log10 K
NCOC(=O)C(O)S + water, O = NCO + O=C(O)C(O)S	hydrolysis of the C(=O)-O bond	0.218	0.164	-2.8